Geometry (computed, gas phase, Å, at the energy minimum)

Cc1c([C@H]([C@H]2C[C@@H]2NN)C(F)(F)F)noc1N(O)C=O, C10H13F3N4O3:

Rotational constants (GHz): 0.614, 0.169, 0.154

33
Cc1c([C@H]([C@H]2C[C@@H]2NN)C(F)(F)F)noc1N(O)C=O C10H13F3N4O3
C 1.6157 1.3516 1.3525
O -0.5623 -2.5784 1.5126
O 0.0375 -6.2438 0.0766
F 2.4879 1.1523 0.3560
H -1.1998 3.2128 0.9283
C -1.7906 1.5914 -0.4576
C 0.1422 -0.6288 0.9189
C 0.7165 -1.5482 -0.0190
H 0.3099 1.4891 -1.1185
H 1.2455 -5.2422 -1.0328
N 0.3615 -4.0376 0.0232
H -2.1323 1.5132 -1.4783
O 1.2978 -4.2660 -0.9704
C -1.0570 2.8453 -0.0868
N -0.6138 -1.2126 1.8122
H -0.3999 1.1459 1.8588
C -0.3032 1.5589 -0.2322
H 2.6417 -1.1246 -0.8621
H -0.9695 -4.9424 1.3119
H 1.2972 -0.3723 -1.7046
N -1.9323 4.7572 -1.2348
C -0.2464 -5.1458 0.5225
C 0.2224 -2.7299 0.4379
H -2.3353 4.9500 -0.3213
F 2.0973 0.7327 2.4313
H -2.6558 4.3223 -1.7910
C 1.6128 -1.2730 -1.1840
N -0.8656 3.8162 -1.1208
H 1.5903 -2.0999 -1.8847
H -2.4168 1.1247 0.2891
C 0.2202 0.8680 1.0039
H -0.0251 4.3498 -0.9476
F 1.6092 2.6641 1.6112

Cc1c([C@H]([C@@H]2C[C@H]2NN)C(F)(F)F)noc1N(O)C=O, C10H13F3N4O3:

Rotational constants (GHz): 0.443, 0.213, 0.167

33
Cc1c([C@H]([C@@H]2C[C@H]2NN)C(F)(F)F)noc1N(O)C=O C10H13F3N4O3
H -2.3227 0.3848 -0.9032
N 1.2559 -2.4754 -1.3326
N 2.3613 -3.3471 -1.5699
C -0.1696 0.6184 1.0144
C 0.1650 2.4636 -0.0525
C -0.5463 -0.7530 1.4976
C 1.0072 -2.2196 0.0545
C -0.5314 1.3041 -0.1915
O 0.8760 2.5024 1.0824
H 0.3126 -3.3883 1.8147
F -2.0917 0.1464 3.0400
O 0.9632 5.6536 -1.3544
F -2.8953 -0.5730 1.1773
H 0.1210 -0.9767 2.3324
O -0.1742 3.4861 -2.1362
C -0.3827 -1.7990 0.4226
H -1.0777 -1.7443 -0.4023
C 0.8823 4.7722 -0.5171
H -0.2924 -3.9961 0.1984
C -1.9421 -0.7832 2.0962
H 1.4638 -1.6123 -1.8154
C -1.4263 0.8518 -1.3013
C 0.1065 -3.1765 0.7763
H 3.0783 -3.2106 -0.8619
H -0.9230 0.1257 -1.9400
F -2.1904 -1.9699 2.6566
N 0.2897 3.5917 -0.8356
H 1.8146 -1.7773 0.6378
N 0.6486 1.3045 1.7689
H -1.7206 1.6923 -1.9200
H 0.0732 4.3704 -2.4777
H 1.2456 4.8278 0.5091
H 2.0215 -4.2937 -1.4675

Cc1c([C@H]([C@@H]2C[C@@H]2NN)C(F)(F)F)noc1N(O)C=O, C10H13F3N4O3:

Rotational constants (GHz): 0.499, 0.206, 0.174

33
Cc1c([C@H]([C@@H]2C[C@@H]2NN)C(F)(F)F)noc1N(O)C=O C10H13F3N4O3
H -1.5070 -2.7608 -4.1657
N 2.1272 3.3059 -0.4139
C -0.1371 -3.8690 -2.9178
N 1.4980 2.0823 -0.0279
H -2.8355 0.1880 -0.6754
C -1.3945 0.0343 2.4257
F -1.0026 -0.9720 3.2074
C -0.3594 0.3897 1.3731
H 3.0814 3.3350 -0.0635
H -2.3838 -0.1946 -2.3378
C 0.9648 0.7232 2.0136
C -0.2364 -0.7091 0.3573
C 1.9261 1.5870 1.2490
F -2.5566 -0.3278 1.8628
O -1.5382 -2.0958 -3.4472
H 1.7198 1.4102 -0.7502
H 1.6255 4.0544 0.0443
H 1.4029 -0.0790 2.5887
H 0.4459 2.8553 2.2793
C 1.2298 2.1338 2.4607
H -1.5778 1.1215 -1.4843
H 2.9797 1.3413 1.3578
C -2.0030 0.1233 -1.3742
O -0.4219 -4.3426 -4.0043
H 0.5357 -4.3108 -2.1833
C -0.9685 -0.8250 -0.8662
F -1.6511 1.0811 3.2166
H 1.8035 2.2862 3.3613
N 0.6200 -1.6775 0.5429
N -0.6824 -2.6859 -2.5338
H -0.7423 1.2734 0.8631
C -0.4506 -1.9712 -1.3775
O 0.4882 -2.5048 -0.5810